Computed conformers (gas phase, atoms numbered as in the SMILES, hydrogens last, ±0.1 kcal/mol)

C[C@@H]1OC[C@@H](Oc2nsc(C(N)=O)c2C#Cc2cnsc2)S1

conformer: shape, energy above the lowest (kcal/mol)
1: C4-C5-O6-C7 -175°; C5-O6-C7-N8 8°; S9-C10-C11-N12 -178°; C10-C11-N12-H30 1°, 0.00
2: C4-C5-O6-C7 -176°; C5-O6-C7-N8 7°; S9-C10-C11-N12 180°; C10-C11-N12-H30 -1°, 0.20
3: C4-C5-O6-C7 -74°; C5-O6-C7-N8 6°; S9-C10-C11-N12 -180°; C10-C11-N12-H30 -179°, 0.74
4: C4-C5-O6-C7 -81°; C5-O6-C7-N8 3°; S9-C10-C11-N12 178°; C10-C11-N12-H30 -3°, 0.99
5: C4-C5-O6-C7 -81°; C5-O6-C7-N8 2°; S9-C10-C11-N12 178°; C10-C11-N12-H30 -2°, 1.17

C=CS[C@@H](C=C)[C@@H]1CO1

1: C1-C2-S3-C4 175°; C2-S3-C4-C5 -56°; S3-C4-C5-C6 116°; S3-C4-C7-C8 19°, 0.00
2: C1-C2-S3-C4 -154°; C2-S3-C4-C5 161°; S3-C4-C5-C6 123°; S3-C4-C7-C8 151°, 0.25
3: C1-C2-S3-C4 -146°; C2-S3-C4-C5 -60°; S3-C4-C5-C6 124°; S3-C4-C7-C8 147°, 0.40
4: C1-C2-S3-C4 151°; C2-S3-C4-C5 68°; S3-C4-C5-C6 -117°; S3-C4-C7-C8 -90°, 0.83
5: C1-C2-S3-C4 177°; C2-S3-C4-C5 74°; S3-C4-C5-C6 1°; S3-C4-C7-C8 -90°, 0.91

19
C=CS[C@@H](C=C)[C@@H]1CO1 conformer 1, 0.00 kcal/mol
C -2.161 2.327 -0.000
C -1.273 1.336 0.084
S 0.390 1.607 0.568
C 1.054 -0.088 0.642
C 0.235 -0.937 1.568
C -0.471 -2.005 1.198
C 1.303 -0.742 -0.695
C 1.431 -0.016 -1.955
O 0.237 -0.749 -1.643
H -1.907 3.350 0.241
H -3.170 2.119 -0.322
H -1.526 0.316 -0.165
H 2.033 0.080 1.101
H 0.219 -0.608 2.600
H -1.047 -2.560 1.923
H -0.500 -2.344 0.171
H 1.814 -1.697 -0.612
H 2.027 -0.445 -2.749
H 1.310 1.059 -1.955

19
C=CS[C@@H](C=C)[C@@H]1CO1 conformer 2, 0.25 kcal/mol
C 3.225 -1.525 -1.105
C 2.168 -0.768 -0.807
S 1.281 -0.956 0.696
C -0.364 -0.336 0.198
C -1.344 -0.846 1.213
C -2.154 -0.086 1.949
C -0.367 1.157 0.054
C -1.267 1.816 -0.891
O 0.124 1.663 -1.190
H 3.794 -1.334 -2.002
H 3.548 -2.331 -0.461
H 1.842 0.038 -1.450
H -0.586 -0.781 -0.775
H -1.360 -1.922 1.334
H -2.836 -0.535 2.656
H -2.168 0.991 1.864
H -0.023 1.712 0.920
H -1.931 1.209 -1.494
H -1.583 2.835 -0.708

19
C=CS[C@@H](C=C)[C@@H]1CO1 conformer 3, 0.40 kcal/mol
C 1.004 -2.929 -1.232
C 0.180 -1.900 -1.025
S 0.300 -0.404 -1.928
C -0.203 0.796 -0.642
C -1.591 0.507 -0.161
C -1.933 0.278 1.107
C 0.829 0.879 0.445
C 1.081 2.139 1.141
O 1.980 1.657 0.138
H 0.840 -3.869 -0.726
H 1.837 -2.858 -1.916
H -0.650 -1.974 -0.332
H -0.193 1.743 -1.186
H -2.346 0.472 -0.937
H -1.208 0.298 1.910
H -2.959 0.072 1.373
H 1.048 -0.051 0.961
H 0.512 3.016 0.859
H 1.472 2.127 2.151

19
C=CS[C@@H](C=C)[C@@H]1CO1 conformer 4, 0.83 kcal/mol
C -2.610 -1.094 -2.239
C -1.609 -0.477 -1.609
S -1.479 -0.422 0.135
C 0.340 -0.321 0.312
C 0.851 0.988 -0.185
C 1.675 1.101 -1.225
C 0.611 -0.598 1.773
C 0.673 0.451 2.787
O 1.865 -0.168 2.290
H -2.696 -1.032 -3.314
H -3.362 -1.654 -1.701
H -0.856 0.083 -2.151
H 0.773 -1.132 -0.276
H 0.484 1.876 0.315
H 2.010 2.067 -1.573
H 2.047 0.227 -1.744
H 0.315 -1.591 2.094
H 0.546 1.487 2.500
H 0.424 0.208 3.811

CC(=O)OC#CCc1ccc(Cl)cc1

1: C1-C2-O4-C5 180°; C6-C7-C8-C9 -9°, 0.00
2: C1-C2-O4-C5 -180°; C6-C7-C8-C9 82°, 1.46
3: C1-C2-O4-C5 -180°; C6-C7-C8-C9 86°, 1.61
4: C1-C2-O4-C5 0°; C6-C7-C8-C9 89°, 3.41
5: C1-C2-O4-C5 1°; C6-C7-C8-C9 96°, 3.48

C[C@@H]1CC[C@@H](C(F)F)[C@@H]1/C(CN)=C(\O)c1ccsn1

1: C4-C5-C6-F7 -56°; C5-C9-C10-C11 149°; C9-C10-C11-N12 -90°; C10-C11-N12-H33 41°; C10-C13-O14-H35 -173°; hydrogen bond O14-H···N19 2.00 Å, 0.00
2: C4-C5-C6-F7 -58°; C5-C9-C10-C11 132°; C9-C10-C11-N12 -85°; C10-C11-N12-H33 168°; C10-C13-O14-H35 -174°; hydrogen bond O14-H···N19 2.02 Å, 0.39
3: C4-C5-C6-F7 179°; C5-C9-C10-C11 116°; C9-C10-C11-N12 89°; C10-C11-N12-H33 -44°; C10-C13-O14-H35 172°; hydrogen bond O14-H···N19 2.01 Å, 0.51
4: C4-C5-C6-F7 -60°; C5-C9-C10-C11 150°; C9-C10-C11-N12 90°; C10-C11-N12-H33 -48°; C10-C13-O14-H35 171°; hydrogen bond O14-H···N19 1.99 Å, 1.20
5: C4-C5-C6-F7 179°; C5-C9-C10-C11 124°; C9-C10-C11-N12 53°; C10-C11-N12-H33 73°; C10-C13-O14-H35 -172°; hydrogen bond O14-H···N19 2.03 Å, 1.82

C[C@@H]1CC[C@@H](C(F)F)[C@H]1/C(CN)=C(/O)c1ccsn1

1: C4-C5-C6-F7 -175°; C5-C9-C10-C11 86°; C9-C10-C11-N12 134°; C10-C11-N12-H33 -66°; C10-C13-O14-H35 20°; hydrogen bond O14-H···N12 1.77 Å, 0.00
2: C4-C5-C6-F7 -175°; C5-C9-C10-C11 61°; C9-C10-C11-N12 127°; C10-C11-N12-H33 180°; C10-C13-O14-H35 25°; hydrogen bond O14-H···N12 1.82 Å, 1.90
3: C4-C5-C6-F7 -53°; C5-C9-C10-C11 75°; C9-C10-C11-N12 96°; C10-C11-N12-H33 178°; C10-C13-O14-H35 174°; hydrogen bond O14-H···N19 2.01 Å, 2.46
4: C4-C5-C6-F7 -176°; C5-C9-C10-C11 69°; C9-C10-C11-N12 140°; C10-C11-N12-H33 178°; C10-C13-O14-H35 20°; hydrogen bond O14-H···N12 1.78 Å, 2.78
5: C4-C5-C6-F7 66°; C5-C9-C10-C11 81°; C9-C10-C11-N12 95°; C10-C11-N12-H33 179°; C10-C13-O14-H35 175°; hydrogen bond O14-H···N19 2.01 Å, 4.28

C=C(C)CC(=C)O

1: C1-C2-C4-C5 110°; C2-C4-C5-C6 129°; C4-C5-O7-H17 13°, 0.00
2: C1-C2-C4-C5 107°; C2-C4-C5-C6 -17°; C4-C5-O7-H17 177°, 0.92
3: C1-C2-C4-C5 14°; C2-C4-C5-C6 -122°; C4-C5-O7-H17 -22°, 1.50
4: C1-C2-C4-C5 -115°; C2-C4-C5-C6 101°; C4-C5-O7-H17 179°, 1.62
5: C1-C2-C4-C5 107°; C2-C4-C5-C6 -16°; C4-C5-O7-H17 -4°, 2.69

17
C=C(C)CC(=C)O conformer 1, 0.00 kcal/mol
C 0.250 1.171 1.848
C -0.292 0.704 0.720
C -1.693 0.178 0.652
C 0.509 0.629 -0.554
C 0.803 -0.798 -0.930
C 0.577 -1.327 -2.132
O 1.366 -1.553 0.058
H -0.313 1.205 2.770
H 1.262 1.553 1.866
H -2.274 0.739 -0.082
H -1.696 -0.864 0.328
H -2.191 0.247 1.617
H -0.031 1.099 -1.376
H 1.454 1.161 -0.419
H 0.157 -0.716 -2.914
H 0.828 -2.355 -2.341
H 1.284 -1.075 0.890

17
C=C(C)CC(=C)O conformer 2, 0.92 kcal/mol
C 1.495 -0.145 1.551
C 0.836 -0.493 0.444
C 1.532 -0.721 -0.865
C -0.652 -0.698 0.454
C -1.435 0.385 -0.230
C -0.991 1.605 -0.531
O -2.707 -0.046 -0.489
H 2.567 -0.005 1.545
H 0.977 0.004 2.488
H 1.404 -1.757 -1.186
H 2.597 -0.513 -0.789
H 1.106 -0.089 -1.645
H -1.018 -0.785 1.478
H -0.901 -1.637 -0.047
H 0.019 1.888 -0.285
H -1.630 2.333 -1.011
H -3.201 0.677 -0.882

17
C=C(C)CC(=C)O conformer 3, 1.50 kcal/mol
C -0.513 -1.113 -1.180
C -0.825 -0.474 -0.050
C -2.165 -0.616 0.607
C 0.146 0.424 0.681
C 1.361 0.818 -0.098
C 2.615 0.571 0.278
O 1.126 1.529 -1.245
H -1.231 -1.760 -1.664
H 0.465 -1.022 -1.633
H -2.051 -0.983 1.629
H -2.804 -1.307 0.063
H -2.669 0.349 0.672
H 0.457 -0.066 1.606
H -0.386 1.334 0.980
H 2.805 0.052 1.203
H 3.447 0.900 -0.324
H 0.222 1.363 -1.525

17
C=C(C)CC(=C)O conformer 4, 1.62 kcal/mol
C -0.679 2.064 0.350
C 0.166 1.094 -0.004
C 1.582 1.052 0.485
C -0.280 -0.003 -0.942
C -0.313 -1.361 -0.308
C -1.420 -1.967 0.123
O 0.936 -1.912 -0.219
H -0.369 2.861 1.013
H -1.697 2.086 -0.015
H 2.277 1.066 -0.357
H 1.796 1.902 1.129
H 1.779 0.132 1.035
H 0.402 -0.050 -1.795
H -1.276 0.227 -1.315
H -2.375 -1.478 0.024
H -1.391 -2.945 0.584
H 0.864 -2.767 0.212